Computed proton affinities (gas phase, 298.15 K, machine-learned potential, ±0.5 kcal/mol)

CS(=O)(=O)c1ccc(Cc2ccccc2)cn1:

| ion formed | atom | proton affinity (kcal/mol) |
| --- | --- | --- |
| CS(=O)(=O)c1ccc(Cc2ccccc2)c[nH+]1 | N | 221.1 |
| CS(=O)(=[OH+])c1ccc(Cc2ccccc2)cn1 | O | 205.0 |

C=CN(C)C[Si](C)(C)C:

| ion formed | atom | proton affinity (kcal/mol) |
| --- | --- | --- |
| C=C[NH+](C)C[Si](C)(C)C | N | 226.5 |

CC(C)(C)CC(=O)CC(O)CF:

| ion formed | atom | proton affinity (kcal/mol) |
| --- | --- | --- |
| CC(C)(C)CC(=[OH+])CC(O)CF | O | 209.1 |

CC(C)(C)C(NC(=O)c1ccccc1)C1CC1:

| ion formed | atom | proton affinity (kcal/mol) |
| --- | --- | --- |
| CC(C)(C)C(NC(=[OH+])c1ccccc1)C1CC1 | O | 222.8 |

CC(C)COC(=O)C(O)c1ccccc1:

| ion formed | atom | proton affinity (kcal/mol) |
| --- | --- | --- |
| CC(C)COC(=[OH+])C(O)c1ccccc1 | O | 207.3 |
| CC(C)C[OH+]C(=O)C(O)c1ccccc1 | O | 189.5 |

C=CCCNC(=O)CN:

| ion formed | atom | proton affinity (kcal/mol) |
| --- | --- | --- |
| C=CCCNC(=[OH+])CN | O | 224.4 |
| C=CCCNC(=O)C[NH3+] | N | 223.5 |

O=C(O)c1ccc[nH]1:

| ion formed | atom | proton affinity (kcal/mol) |
| --- | --- | --- |
| OC(=[OH+])c1ccc[nH]1 | O | 202.8 |

O=Cc1ccc(P(=O)(O)O)cc1:

| ion formed | atom | proton affinity (kcal/mol) |
| --- | --- | --- |
| O=Cc1ccc(P(O)(O)=[OH+])cc1 | O | 205.2 |
| O=P(O)(O)c1ccc(C=[OH+])cc1 | O | 196.5 |
| O=Cc1ccc(P(=O)(O)[OH2+])cc1 | O | 173.7 |

CC=CC(=O)CNC(C)=O:

| ion formed | atom | proton affinity (kcal/mol) |
| --- | --- | --- |
| CC=CC(=O)CNC(C)=[OH+] | O | 217.7 |

OCc1ccc(C(F)(F)F)s1:

| ion formed | atom | proton affinity (kcal/mol) |
| --- | --- | --- |
| [OH2+]Cc1ccc(C(F)(F)F)s1 | O | 183.2 |

Cc1cnccc1N:

| ion formed | atom | proton affinity (kcal/mol) |
| --- | --- | --- |
| Cc1c[nH+]ccc1N | N | 237.4 |
| Cc1cnccc1[NH3+] | N | 202.0 |